Isomers, computed (isolated molecules, 298.15 K, machine-learned potential, ±1 kJ/mol)

C5H7F3N2O3:

{"isomer": "CN(/C=C/OC(F)(F)F)C[N+](=O)[O-]", "relative_enthalpy_kj_per_mol": 4}
{"isomer": "CN(/C=C\\OC(F)(F)F)C[N+](=O)[O-]", "relative_enthalpy_kj_per_mol": 0}

C4H6BNO6:

{"isomer": "O=C(O)/C=N\\OC(=O)CB(O)O", "relative_enthalpy_kj_per_mol": 18}
{"isomer": "O=C(O)/C=N/OC(=O)CB(O)O", "relative_enthalpy_kj_per_mol": 0}

C7H12O2S:

{"isomer": "CC/C(O)=C/C(=O)CSC", "relative_enthalpy_kj_per_mol": 0}
{"isomer": "CC/C(O)=C\\C(=O)CSC", "relative_enthalpy_kj_per_mol": 39}

C10H14FN3O2S:

{"isomer": "CC(C)(C)/C=C\\CONC(=O)c1nc(F)ns1", "relative_enthalpy_kj_per_mol": 20}
{"isomer": "CC(C)(C)/C=C/CONC(=O)c1nc(F)ns1", "relative_enthalpy_kj_per_mol": 0}

C12H10ClNO:

{"isomer": "N#Cc1ccc(CC(=O)/C=C/CCl)cc1", "relative_enthalpy_kj_per_mol": 0}
{"isomer": "N#Cc1ccc(CC(=O)/C=C\\CCl)cc1", "relative_enthalpy_kj_per_mol": 6}

C10H17F:

{"isomer": "CC(C)(C)[C@H]1C=CCC[C@H]1F", "relative_enthalpy_kj_per_mol": 1}
{"isomer": "CC(C)(C)[C@H]1C=CCC[C@@H]1F", "relative_enthalpy_kj_per_mol": 0}

C13H13BrO:

{"isomer": "COc1ccc([C@@H]2C=C[C@@H](Br)C=C2)cc1", "relative_enthalpy_kj_per_mol": 2}
{"isomer": "COc1ccc([C@@H]2C=C[C@H](Br)C=C2)cc1", "relative_enthalpy_kj_per_mol": 0}

C14H22N6O2S:

{"isomer": "C=C[C@H](O)n1nnnc1/C(=N/O)N(C)[C@@H]1C[C@H](C)[C@@H]2CCS[C@H]21", "relative_enthalpy_kj_per_mol": 38}
{"isomer": "C=C[C@H](O)n1nnnc1/C(=N/O)N(C)[C@@H]1C[C@H](C)[C@H]2CCS[C@@H]21", "relative_enthalpy_kj_per_mol": 38}
{"isomer": "C=C[C@H](O)n1nnnc1/C(=N/O)N(C)[C@H]1C[C@@H](C)[C@H]2CCS[C@H]21", "relative_enthalpy_kj_per_mol": 2}
{"isomer": "C=C[C@H](O)n1nnnc1/C(=N/O)N(C)[C@H]1C[C@H](C)[C@H]2CCS[C@H]21", "relative_enthalpy_kj_per_mol": 0}